# Geometry, computed (isolated molecules, Å, at the energy minimum)

22
C8H10F2O2
H 3.292 0.560 -2.835
O 0.884 0.791 -1.621
C -1.877 -0.134 0.705
H 0.237 -1.861 1.144
C 2.752 1.506 -2.849
C -1.388 0.126 2.100
H -2.897 0.164 0.502
H -1.190 -0.664 -1.327
F -0.426 -2.891 2.711
H -0.334 0.324 2.233
C 1.961 1.626 -1.585
F -1.097 -3.256 0.667
H -2.691 -1.683 2.081
H 2.093 1.500 -3.712
C 0.083 0.761 -0.497
O 2.223 2.332 -0.651
C -0.693 -2.277 1.526
H 3.460 2.324 -2.907
C -1.771 -1.270 1.695
C -0.969 -0.049 -0.463
H -2.037 0.646 2.785
H 0.386 1.426 0.297

Structure: CC(=O)O/C=C/[C@@H]1C[C@@H]1C(F)F

22
C8H10F2O2
H -1.773 0.450 -0.663
H -0.795 0.026 1.630
C -1.046 -0.552 -2.483
C -1.280 1.995 -2.854
H -0.371 -1.352 -2.745
F -1.149 2.160 -4.200
C 0.066 -0.341 1.093
H -2.055 -0.651 -2.852
O 1.097 -0.814 1.883
F -2.603 1.791 -2.609
C 2.136 -1.268 3.934
H 0.586 0.945 -2.587
C -0.865 0.103 -1.137
C 0.946 -0.695 3.230
H 2.239 -2.320 3.675
C 0.193 -0.369 -0.229
H -0.998 2.935 -2.381
C -0.472 0.828 -2.400
H 2.009 -1.156 5.004
O -0.014 -0.198 3.751
H 3.038 -0.757 3.604
H 1.106 -0.758 -0.665

Structure: CC(=O)O/C=C/[C@@H]1C[C@H]1C(F)F

21
C8H10O3
C 0.382 0.871 -4.275
C 0.031 0.522 -0.677
O -0.192 0.476 -2.037
C -0.146 -1.251 2.300
H 0.180 -2.062 1.668
H 0.744 0.590 3.184
O 1.807 1.457 -2.424
H -1.091 -0.779 4.206
H 1.134 1.338 -4.900
H -0.586 1.343 -4.425
C -0.696 -0.004 1.619
C -0.862 -0.010 0.150
H 1.522 0.037 1.631
H -1.755 -0.466 -0.260
H 0.281 -0.181 -4.535
H -1.494 0.480 2.170
C 0.644 0.042 2.259
C 0.784 0.989 -2.839
H 0.945 1.012 -0.378
C -0.749 -1.633 3.587
O -0.883 -2.768 3.976

Structure: CC(=O)O/C=C/[C@@H]1C[C@H]1C=O

21
C8H10O3
H -0.357 -1.593 -1.874
H 1.924 2.680 0.658
C 1.980 0.637 1.521
C 2.924 -0.497 1.556
H -4.728 -0.643 -1.060
C 0.937 0.710 0.389
H -0.012 1.112 0.710
C 2.100 1.645 0.410
O -2.620 -1.676 -2.094
H 1.633 0.978 2.486
H 1.775 -0.769 -1.009
H -3.835 -0.404 0.464
C -3.836 -0.223 -0.608
H 2.891 1.447 -0.298
O -1.496 -0.342 -0.656
O 3.567 -0.882 0.604
H 3.016 -1.007 2.530
C -2.624 -0.849 -1.225
C 0.855 -0.351 -0.626
H -3.809 0.854 -0.763
C -0.285 -0.830 -1.117

Structure: CC(=O)O/C=C\[C@@H]1C[C@@H]1C=O

22
C8H11ClO2
H 2.263 2.917 0.843
C 1.849 1.940 0.635
C -1.743 -2.206 -0.959
C -2.933 -2.979 -0.485
C 0.643 1.911 -0.274
O -1.679 -1.006 -0.321
C 1.957 0.960 1.754
H -2.771 -3.279 0.549
C -0.476 0.979 -0.013
O -0.939 -2.574 -1.771
C 1.974 1.425 -0.775
Cl 1.029 1.516 3.187
H -1.219 1.273 0.718
H 2.106 0.359 -0.894
C -0.607 -0.190 -0.630
H 2.983 0.834 2.086
H -3.822 -2.354 -0.513
H 0.340 2.887 -0.630
H 1.542 -0.005 1.476
H 0.062 -0.580 -1.382
H 2.503 2.030 -1.495
H -3.061 -3.858 -1.106

Structure: CC(=O)O/C=C/[C@@H]1C[C@@H]1CCl

22
C8H11ClO2
H 4.640 0.882 1.161
C 0.973 -0.194 0.335
H -1.859 0.575 -1.450
C 3.284 -0.253 -0.017
H -4.352 0.098 -1.362
C 4.518 0.583 0.123
H -4.203 -0.247 0.370
C -1.482 -0.121 0.607
H -1.017 -1.695 -0.903
H -2.495 -2.029 0.104
H -0.045 1.506 0.972
C -0.129 0.472 0.659
H 5.378 0.012 -0.208
C -2.333 0.069 -0.620
O 3.234 -1.378 -0.432
H -2.036 -0.073 1.537
H 4.414 1.487 -0.472
C -3.793 0.324 -0.459
Cl -4.111 2.052 -0.092
C -1.798 -1.296 -0.274
H 1.015 -1.225 0.021
O 2.195 0.450 0.396

Structure: CC(=O)O/C=C/[C@@H]1C[C@H]1CCl